Isomers (computed, gas phase, 298.15 K, ±0.4 kcal/mol)

C11H19NO6S3

isomer: relative enthalpy (kcal/mol)
CC(=O)[C@]1(S(N)(=O)=O)CCC[C@@](C(C)=O)(S(C)(=O)=O)SC1: 0.0
CC(=O)[C@]1(S(N)(=O)=O)CCC[C@](C(C)=O)(S(C)(=O)=O)SC1: 2.5

C14H19F3N4S2

CS[C@H]1CN[C@H]2C[C@@H](/C(=C/c3ncn[nH]3)C(F)(F)F)SC[C@@H]2C1: 0.0
CS[C@H]1CN[C@H]2C[C@H](/C(=C\c3ncn[nH]3)C(F)(F)F)SC[C@@H]2C1: 0.4
CS[C@H]1CN[C@H]2C[C@@H](/C(=C\c3ncn[nH]3)C(F)(F)F)SC[C@H]2C1: 4.0
CS[C@H]1CN[C@H]2C[C@H](/C(=C/c3ncn[nH]3)C(F)(F)F)SC[C@@H]2C1: 7.9

C4H7NO6S

NC(=O)CC(=O)COS(=O)(=O)O: 0.0
CS(=O)(=O)[C@H](C[N+](=O)[O-])C(=O)O: 72.5
CS(=O)(=O)C[C@H](C(=O)O)[N+](=O)[O-]: 75.0
CS(=O)(=O)CC(=O)OC[N+](=O)[O-]: 82.2
CS(=O)(=O)COC(=O)C[N+](=O)[O-]: 87.4
CS(=O)(=O)CC(=O)CO[N+](=O)[O-]: 116.6

C8H12O

COC1=C[C@H]2CC[C@@H]1C2: 0.0
C/C=C/C(=O)CC1CC1: 5.7
C=C(C)CC#CCCO: 25.0
C=CC[C@H](C#CC)CO: 26.7
C=CC[C@H]1O[C@@H]1C1CC1: 33.0
C/C=C(\C1CC1)[C@H]1CO1: 34.4
CCCC=C=C[C@H]1CO1: 39.0
C#CC[C@H]1CC[C@@H]1OC: 40.8